## Bond dissociation enthalpy by substituent (calculated, isolated molecules, 298.15 K, machine-learned potential, ±0.5 kcal/mol)

{"substituent": "acetyl", "molecule": "COC(=O)c1cccc(C(C)=O)c1", "product": "COC(=O)c1[c]ccc(C(C)=O)c1 + [H]", "bond_dissociation_enthalpy_kcal_per_mol": 113.9}
{"substituent": "trifluoromethyl", "molecule": "COC(=O)c1cccc(C(F)(F)F)c1", "product": "COC(=O)c1[c]ccc(C(F)(F)F)c1 + [H]", "bond_dissociation_enthalpy_kcal_per_mol": 114.4}
{"substituent": "formyl", "molecule": "COC(=O)c1cccc(C=O)c1", "product": "COC(=O)c1[c]ccc(C=O)c1 + [H]", "bond_dissociation_enthalpy_kcal_per_mol": 113.9}
{"substituent": "chloro", "molecule": "COC(=O)c1cccc(Cl)c1", "product": "COC(=O)c1[c]ccc(Cl)c1 + [H]", "bond_dissociation_enthalpy_kcal_per_mol": 114.5}
{"substituent": "isopropyl", "molecule": "COC(=O)c1cccc(C(C)C)c1", "product": "COC(=O)c1[c]ccc(C(C)C)c1 + [H]", "bond_dissociation_enthalpy_kcal_per_mol": 113.9}
{"substituent": "carboxy", "molecule": "COC(=O)c1cccc(C(=O)O)c1", "product": "COC(=O)c1[c]ccc(C(=O)O)c1 + [H]", "bond_dissociation_enthalpy_kcal_per_mol": 114.0}
{"substituent": "hydroxymethyl", "molecule": "COC(=O)c1cccc(CO)c1", "product": "COC(=O)c1[c]ccc(CO)c1 + [H]", "bond_dissociation_enthalpy_kcal_per_mol": 113.9}
{"substituent": "bromo", "molecule": "COC(=O)c1cccc(Br)c1", "product": "COC(=O)c1[c]ccc(Br)c1 + [H]", "bond_dissociation_enthalpy_kcal_per_mol": 114.5}
{"substituent": "benzyl", "molecule": "COC(=O)c1cccc(Cc2ccccc2)c1", "product": "COC(=O)c1[c]ccc(Cc2ccccc2)c1 + [H]", "bond_dissociation_enthalpy_kcal_per_mol": 113.9}
{"substituent": "tert-butyl", "molecule": "COC(=O)c1cccc(C(C)(C)C)c1", "product": "COC(=O)c1[c]ccc(C(C)(C)C)c1 + [H]", "bond_dissociation_enthalpy_kcal_per_mol": 114.0}
{"substituent": "cyclopropyl", "molecule": "COC(=O)c1cccc(C2CC2)c1", "product": "COC(=O)c1[c]ccc(C2CC2)c1 + [H]", "bond_dissociation_enthalpy_kcal_per_mol": 114.3}
{"substituent": "cyano", "molecule": "COC(=O)c1cccc(C#N)c1", "product": "COC(=O)c1[c]ccc(C#N)c1 + [H]", "bond_dissociation_enthalpy_kcal_per_mol": 114.4}

{"substituent": "methylsulfonyl", "molecule": "CS(=O)(=O)c1ccc(Br)o1", "product": "CS(=O)(=O)c1c[c]c(Br)o1 + [H]", "bond_dissociation_enthalpy_kcal_per_mol": 121.5}
{"substituent": "dimethylamino", "molecule": "CN(C)c1ccc(Br)o1", "product": "CN(C)c1c[c]c(Br)o1 + [H]", "bond_dissociation_enthalpy_kcal_per_mol": 120.5}
{"substituent": "hydroxymethyl", "molecule": "OCc1ccc(Br)o1", "product": "OCc1c[c]c(Br)o1 + [H]", "bond_dissociation_enthalpy_kcal_per_mol": 121.1}
{"substituent": "trifluoromethyl", "molecule": "FC(F)(F)c1ccc(Br)o1", "product": "FC(F)(F)c1c[c]c(Br)o1 + [H]", "bond_dissociation_enthalpy_kcal_per_mol": 121.7}
{"substituent": "methylthio", "molecule": "CSc1ccc(Br)o1", "product": "CSc1c[c]c(Br)o1 + [H]", "bond_dissociation_enthalpy_kcal_per_mol": 119.4}
{"substituent": "acetamido", "molecule": "CC(=O)Nc1ccc(Br)o1", "product": "CC(=O)Nc1c[c]c(Br)o1 + [H]", "bond_dissociation_enthalpy_kcal_per_mol": 120.9}
{"substituent": "vinyl", "molecule": "C=Cc1ccc(Br)o1", "product": "C=Cc1c[c]c(Br)o1 + [H]", "bond_dissociation_enthalpy_kcal_per_mol": 121.1}
{"substituent": "mercapto", "molecule": "Sc1ccc(Br)o1", "product": "Sc1c[c]c(Br)o1 + [H]", "bond_dissociation_enthalpy_kcal_per_mol": 121.0}
{"substituent": "acetyl", "molecule": "CC(=O)c1ccc(Br)o1", "product": "CC(=O)c1c[c]c(Br)o1 + [H]", "bond_dissociation_enthalpy_kcal_per_mol": 121.3}
{"substituent": "ethyl", "molecule": "CCc1ccc(Br)o1", "product": "CCc1c[c]c(Br)o1 + [H]", "bond_dissociation_enthalpy_kcal_per_mol": 120.9}
{"substituent": "isopropyl", "molecule": "CC(C)c1ccc(Br)o1", "product": "CC(C)c1c[c]c(Br)o1 + [H]", "bond_dissociation_enthalpy_kcal_per_mol": 120.6}
{"substituent": "carbamoyl", "molecule": "NC(=O)c1ccc(Br)o1", "product": "NC(=O)c1c[c]c(Br)o1 + [H]", "bond_dissociation_enthalpy_kcal_per_mol": 121.3}